## Calculated effects of one substituent (gas phase, 298.15 K, machine-learned potential, ±0.5 kcal/mol)

### Bond dissociation enthalpy

substituent,molecule,product,bond dissociation enthalpy (kcal/mol)
dihydroxyboryl,OB(O)c1cccs1,OB(O)c1[c]ccs1 + [H],113.6
4-nitrophenyl,O=[N+]([O-])c1ccc(-c2cccs2)cc1,O=[N+]([O-])c1ccc(-c2[c]ccs2)cc1 + [H],114.9
4-pyridyl,c1csc(-c2ccncc2)c1,[c]1ccsc1-c1ccncc1 + [H],115.0
4-methoxyphenyl,COc1ccc(-c2cccs2)cc1,COc1ccc(-c2[c]ccs2)cc1 + [H],115.0
isopropyl,CC(C)c1cccs1,CC(C)c1[c]ccs1 + [H],115.2
ethyl,CCc1cccs1,CCc1[c]ccs1 + [H],115.3
aminomethyl,NCc1cccs1,NCc1[c]ccs1 + [H],115.3
cyclobutyl,c1csc(C2CCC2)c1,[c]1ccsc1C1CCC1 + [H],115.3
cyclopropyl,c1csc(C2CC2)c1,[c]1ccsc1C1CC1 + [H],115.4
2-hydroxyethyl,OCCc1cccs1,OCCc1[c]ccs1 + [H],115.5
dimethylamino,CN(C)c1cccs1,CN(C)c1[c]ccs1 + [H],115.5
difluoromethyl,FC(F)c1cccs1,FC(F)c1[c]ccs1 + [H],116.0
acetamido,CC(=O)Nc1cccs1,CC(=O)Nc1[c]ccs1 + [H],116.0
oxiranyl,c1csc(C2CO2)c1,[c]1ccsc1C1CO1 + [H],116.1
methoxy,COc1cccs1,COc1[c]ccs1 + [H],116.2
ethynyl,C#Cc1cccs1,C#Cc1[c]ccs1 + [H],116.6
methoxycarbonyl,COC(=O)c1cccs1,COC(=O)c1[c]ccs1 + [H],116.8
bromo,Brc1cccs1,Brc1[c]ccs1 + [H],116.9
trifluoromethyl,FC(F)(F)c1cccs1,FC(F)(F)c1[c]ccs1 + [H],117.0
chloro,Clc1cccs1,Clc1[c]ccs1 + [H],117.1

### Imine formation with methylamine with CN

substituent,molecule,product,reaction enthalpy (kcal/mol)
trifluoromethyl,O=C(Cc1ccco1)CC(F)(F)F,CN=C(Cc1ccco1)CC(F)(F)F + O,-2.1
phenoxy,O=C(COc1ccccc1)Cc1ccco1,CN=C(COc1ccccc1)Cc1ccco1 + O,-1.6
hydroxymethyl,O=C(CCO)Cc1ccco1,CN=C(CCO)Cc1ccco1 + O,-1.2
4-pyridyl,O=C(Cc1ccncc1)Cc1ccco1,CN=C(Cc1ccncc1)Cc1ccco1 + O,-0.8
H,CC(=O)Cc1ccco1,CN=C(C)Cc1ccco1 + O,-0.4
dimethylphosphino,CP(C)CC(=O)Cc1ccco1,CN=C(Cc1ccco1)CP(C)C + O,0.0
methyl,CCC(=O)Cc1ccco1,CCC(Cc1ccco1)=NC + O,0.3

### Proton affinity

substituent,molecule,product,proton affinity (kcal/mol)
ethynyl,C#CN1C=CC=CC1,C#C[NH+]1C=CC=CC1,200.6
chloro,ClN1C=CC=CC1,Cl[NH+]1C=CC=CC1,206.8
propynyl,CC#CN1C=CC=CC1,CC#C[NH+]1C=CC=CC1,207.1
cyanomethyl,N#CCN1C=CC=CC1,N#CC[NH+]1C=CC=CC1,207.3
mercapto,SN1C=CC=CC1,S[NH+]1C=CC=CC1,207.6
4-pyridyl,C1=CCN(c2ccncc2)C=C1,C1=CC[NH+](c2ccncc2)C=C1,208.3
vinyl,C=CN1C=CC=CC1,C=C[NH+]1C=CC=CC1,210.0
bromo,BrN1C=CC=CC1,Br[NH+]1C=CC=CC1,210.7
4-chlorophenyl,Clc1ccc(N2C=CC=CC2)cc1,Clc1ccc([NH+]2C=CC=CC2)cc1,213.5
isopropenyl,C=C(C)N1C=CC=CC1,C=C(C)[NH+]1C=CC=CC1,214.4
phenoxy,C1=CCN(Oc2ccccc2)C=C1,C1=CC[NH+](Oc2ccccc2)C=C1,214.8
amino,NN1C=CC=CC1,N[NH+]1C=CC=CC1,215.3
4-methylphenyl,Cc1ccc(N2C=CC=CC2)cc1,Cc1ccc([NH+]2C=CC=CC2)cc1,218.7
propargyl,C#CCN1C=CC=CC1,C#CC[NH+]1C=CC=CC1,218.7
carboxymethyl,O=C(O)CN1C=CC=CC1,O=C(O)C[NH+]1C=CC=CC1,219.2
dimethylamino,CN(C)N1C=CC=CC1,CN(C)[NH+]1C=CC=CC1,219.4
methyl,CN1C=CC=CC1,C[NH+]1C=CC=CC1,219.5
cyclopropyl,C1=CCN(C2CC2)C=C1,C1=CC[NH+](C2CC2)C=C1,219.9
allyl,C=CCN1C=CC=CC1,C=CC[NH+]1C=CC=CC1,221.7
benzyl,C1=CCN(Cc2ccccc2)C=C1,C1=CC[NH+](Cc2ccccc2)C=C1,224.2